# Geometry and vibrations, calculated (isolated molecules, Å, at the energy minimum)

## CCO[C@@H]1CC[C@@H]1C#N, C7H11NO

20
CCO[C@@H]1CC[C@@H]1C#N
H -0.2267 -1.1727 -2.0221
N 0.6847 -2.5848 1.0901
H 2.5875 0.0664 -1.9521
H -2.4274 1.1201 2.7968
C 1.8621 -0.6716 -1.6184
C -2.3542 0.6466 1.8192
H 2.2140 -1.6676 -1.8664
C 0.2786 0.4207 -0.6758
H -3.1433 1.0384 1.1808
O -0.9594 0.2959 -0.0664
H -0.8263 1.9940 1.0938
H -0.2078 0.5114 1.8434
C 1.4866 -0.4195 -0.1312
H 2.2153 0.0987 0.4874
H -2.5004 -0.4248 1.9373
C 0.4186 -0.2962 -2.0177
H 0.2639 0.2836 -2.9224
C 1.0455 -1.6268 0.5508
H 0.5913 1.4697 -0.7367
C -1.0027 0.9185 1.2096

Frequencies (harmonic, cm-1): 51, 86, 114, 153, 180, 235, 255, 348, 394, 439, 519, 647, 677, 766, 815, 827, 902, 915, 943, 990, 1036, 1087, 1102, 1113, 1158, 1190, 1197, 1217, 1246, 1268, 1271, 1289, 1312, 1357, 1379, 1410, 1448, 1489, 1493, 1508, 1509, 1530, 2288, 2991, 3004, 3031, 3053, 3085, 3089, 3109, 3134, 3141, 3147, 3159
Zero-point energy: 449 kJ/mol
Entropy at 298.15 K (vibrations below 60 cm^-1 counted as 60): 399.8 J/(mol K)
Rotational constants (GHz): 2.443, 1.237, 0.937

## CCO[C@@H]1CC[C@H]1C#N, C7H11NO

20
CCO[C@@H]1CC[C@H]1C#N
C 0.4770 -1.5261 -1.3751
H -0.5860 1.3642 1.2325
N 2.0373 -0.3109 2.7226
C -1.9496 2.4438 -0.0408
H 1.3417 0.3378 -0.6276
H -2.0413 2.7225 -1.0885
H 1.0084 -1.4715 -2.3200
O -0.7083 0.5143 -0.6480
C 1.1528 -2.2558 -0.1934
C 0.5662 -1.1722 0.7472
H -0.5363 -1.8880 -1.5388
H 2.2369 -2.1842 -0.2356
H 0.2030 2.2687 -0.0647
H 0.8633 -3.2819 0.0083
C -0.6775 1.6671 0.1844
H -0.4287 -1.4521 1.0907
C 1.3710 -0.7049 1.8621
H -2.8144 1.8437 0.2345
H -1.9487 3.3498 0.5627
C 0.4331 -0.2644 -0.5125

Frequencies (harmonic, cm-1): 68, 77, 82, 154, 197, 228, 254, 346, 399, 454, 528, 536, 625, 793, 818, 825, 915, 941, 949, 1003, 1063, 1089, 1096, 1117, 1170, 1187, 1190, 1221, 1236, 1264, 1268, 1292, 1313, 1355, 1388, 1413, 1452, 1491, 1494, 1508, 1512, 1532, 2285, 3000, 3011, 3038, 3053, 3084, 3089, 3096, 3134, 3138, 3148, 3159
Zero-point energy: 449 kJ/mol
Entropy at 298.15 K (vibrations below 60 cm^-1 counted as 60): 403.8 J/(mol K)
Rotational constants (GHz): 2.208, 1.161, 0.806

## O=C(NCF)c1cccc(C(F)(F)F)c1, C9H7F4NO

22
O=C(NCF)c1cccc(C(F)(F)F)c1
H 0.4397 -0.8195 -3.6129
H -0.0493 2.1591 3.6519
C -0.0955 -1.1548 -1.5641
H -1.2055 0.1025 1.9103
C 0.3975 1.2561 1.3322
H -0.5096 -1.2547 0.5264
C -0.1227 -0.6401 -0.2738
H 1.3251 2.3546 -0.8595
O 1.1918 2.1260 1.6243
C 0.4296 -0.4099 -2.6135
C -0.5874 -2.5487 -1.8217
C 0.9226 1.3763 -1.0771
C -0.5594 1.2057 3.5663
H -1.5766 1.2515 3.9447
C 0.3795 0.6354 -0.0293
H 1.3536 1.4402 -3.1748
F -1.1805 -2.6513 -3.0151
F -1.4716 -2.9448 -0.8995
F 0.4154 -3.4366 -1.8077
C 0.9406 0.8583 -2.3643
N -0.5591 0.8089 2.2078
F 0.1219 0.2857 4.3495

Frequencies (harmonic, cm-1): 7, 33, 52, 84, 104, 131, 164, 227, 294, 319, 331, 341, 391, 416, 465, 488, 517, 573, 592, 621, 659, 698, 710, 766, 782, 836, 870, 923, 961, 1014, 1017, 1026, 1060, 1099, 1117, 1151, 1184, 1190, 1192, 1211, 1282, 1319, 1327, 1352, 1368, 1439, 1472, 1509, 1522, 1560, 1643, 1663, 1761, 3101, 3176, 3200, 3202, 3213, 3220, 3666
Zero-point energy: 404 kJ/mol
Entropy at 298.15 K (vibrations below 60 cm^-1 counted as 60): 485.7 J/(mol K)
Rotational constants (GHz): 1.001, 0.311, 0.253